## Vibrations, computed (isolated molecules, harmonic)

### C(/C=C/[C@H]1CO1)=C\Cc1ccccc1, C13H14O

Vibrational wavenumbers, cm⁻¹: 13, 22, 52, 75, 95, 142, 195, 230, 243, 292, 324, 384, 410, 458, 473, 488, 565, 595, 629, 710, 763, 785, 823, 847, 858, 861, 878, 927, 930, 960, 961, 987, 1004, 1013, 1019, 1050, 1080, 1096, 1101, 1137, 1160, 1162, 1173, 1179, 1198, 1216, 1228, 1251, 1278, 1300, 1320, 1328, 1337, 1352, 1364, 1439, 1481, 1489, 1528, 1532, 1634, 1653, 1676, 1715, 3033, 3080, 3108, 3136, 3138, 3140, 3146, 3159, 3170, 3171, 3186, 3195, 3203, 3207
Zero-point energy: 613 kJ/mol
Entropy at 298.15 K (vibrations below 60 cm^-1 counted as 60): 483.2 J/(mol K)
Rotational constants (GHz): 2.205, 0.193, 0.184

### C(=C/[C@H]1CO1)/C=C/Cc1ccccc1, C13H14O

Vibrational wavenumbers, cm⁻¹: 25, 37, 39, 54, 107, 155, 173, 227, 286, 309, 336, 342, 411, 472, 501, 527, 629, 630, 646, 712, 750, 770, 819, 828, 841, 854, 860, 931, 953, 956, 974, 987, 1004, 1006, 1013, 1022, 1050, 1059, 1098, 1099, 1157, 1166, 1172, 1186, 1198, 1201, 1232, 1256, 1278, 1295, 1334, 1341, 1361, 1362, 1385, 1469, 1482, 1488, 1527, 1534, 1633, 1654, 1664, 1710, 3022, 3056, 3107, 3137, 3150, 3160, 3171, 3172, 3174, 3184, 3186, 3195, 3202, 3207
Zero-point energy: 614 kJ/mol
Entropy at 298.15 K (vibrations below 60 cm^-1 counted as 60): 480.6 J/(mol K)
Rotational constants (GHz): 0.975, 0.363, 0.298